Bond dissociation enthalpies of NC(=O)C1CC(CO)CCC1C(=O)O (calculated, gas phase, 298.15 K, machine-learned potential, ±0.03 eV)

bond	radicals formed	bond dissociation enthalpy (eV)
C-N	amino radical, [NH2] + O=[C]C1CC(CO)CCC1C(=O)O	4.384
C-C	N[C]=O + O=C(O)C1[CH]CC(CO)CC1	3.845
C-C	NC(=O)C1C[CH]CCC1C(=O)O + [CH2]O	3.743
C-O	[CH2]C1CCC(C(=O)O)C(C(N)=O)C1 + hydroxyl radical, [OH]	4.100
C-C	NC(=O)C1[CH]CCC(CO)C1 + O=[C]O	4.094
C-O	NC(=O)C1CC(CO)CCC1[C]=O + hydroxyl radical, [OH]	4.798
N-H	[NH]C(=O)C1CC(CO)CCC1C(=O)O + hydrogen atom, [H]	4.987
C-H	NC(=O)[C]1CC(CO)CCC1C(=O)O + hydrogen atom, [H]	4.101
C-H	NC(=O)C1[CH]C(CO)CCC1C(=O)O + hydrogen atom, [H]	4.347
C-H	NC(=O)C1C[C](CO)CCC1C(=O)O + hydrogen atom, [H]	4.269
C-H	NC(=O)C1CC([CH]O)CCC1C(=O)O + hydrogen atom, [H]	4.228
O-H	NC(=O)C1CC(C[O])CCC1C(=O)O + hydrogen atom, [H]	4.563
C-H	NC(=O)C1CC(CO)[CH]CC1C(=O)O + hydrogen atom, [H]	4.347
C-H	NC(=O)C1CC(CO)C[CH]C1C(=O)O + hydrogen atom, [H]	4.437
C-H	NC(=O)C1CC(CO)CC[C]1C(=O)O + hydrogen atom, [H]	3.940
O-H	NC(=O)C1CC(CO)CCC1C([O])=O + hydrogen atom, [H]	4.788